Acidities of CC(=O)OC(CS(C)=O)C(F)(F)F (calculated, gas phase, 298.15 K, ±2 kJ/mol)

ion formed: atom | deprotonation enthalpy (kJ/mol)
[CH2-]C(=O)OC(CS(C)=O)C(F)(F)F: C | 1475.9
CC(=O)OC([CH-]S(C)=O)C(F)(F)F: C | 1494.1
[CH2-]S(=O)CC(OC(C)=O)C(F)(F)F: C | 1521.7